# Computed bonds broken and formed (gas phase, 298.15 K, bond dissociation enthalpies in kcal/mol, from a machine-learned potential, ±0.5 kcal/mol)

CP(C)c1cc(F)[nH]n1 + ammonia, N → CP(C)c1cc(N)[nH]n1 + hydrogen fluoride, F: ΔH -9.9 kcal/mol
  broken: C-F in CP(C)c1cc(F)[nH]n1 127.7, N-H in ammonia, N 107.2
  formed: C-N in CP(C)c1cc(N)[nH]n1 108.5, F-H in hydrogen fluoride, F 136.3